**Enthalpies of isomers, computed (isolated molecules, 298.15 K, from a machine-learned potential, ±1.5 kJ/mol)**

C10H16FN3S

| isomer | enthalpy above the lowest of these (kJ/mol) |
| --- | --- |
| C[C@H]1SCCN[C@@H]2CN(C#N)CC[C@]21F | 6 |
| C[C@H]1SCCN[C@H]2CN(C#N)CC[C@]12F | 7 |
| C[C@H]1SCCN[C@@H]2CN(C#N)CC[C@@]21F | 0 |
| C[C@H]1SCCN[C@H]2CN(C#N)CC[C@@]12F | 11 |

C6H12O3S

| isomer | enthalpy above the lowest of these (kJ/mol) |
| --- | --- |
| CS[C@H](CO)COC(C)=O | 0 |
| CS(=O)(=O)OCCC1CC1 | 117 |